Bonds broken and formed, computed (gas phase, 298.15 K, bond dissociation enthalpies in kJ/mol, ±1.9 kJ/mol):

O=C=CCC=O + hydrogen peroxide (OO) → O=C=CO + O=CCO; broken C-C in O=C=CCC=O 353, O-O in hydrogen peroxide (OO) 210; formed C-O in O=C=CO 364, C-O in O=CCO 369; ΔH 563 - 733 = -170 kJ/mol